Distorted molecules, calculated positions (nm) and forces (kJ/mol/nm, ±9). Atoms in the order of the SMILES, hydrogens last

## C=C/C=C(/B(O)O)C(=O)C(=C)C

Energy above the relaxed shape: 179.8 kJ/mol

23
positions, forces
C 0.2137 -0.0710 0.2532 -347 -1190 -3895
C 0.1323 -0.0670 0.1404 -773 2419 4129
C 0.0069 0.0136 0.1478 3057 242 5306
C -0.0869 0.0281 0.0621 -2126 570 -3565
B -0.2237 0.0965 0.0967 -1735 520 -253
O -0.3428 0.0569 0.0363 1549 -336 279
O -0.2329 0.2022 0.1858 1265 -315 -280
C -0.0757 -0.0330 -0.0747 -2453 -2057 -132
O -0.1711 -0.1116 -0.1043 2008 1509 38
C 0.0339 -0.0087 -0.1719 923 611 1450
C 0.1227 0.0901 -0.1472 -5476 -1484 4523
C 0.0456 -0.0986 -0.2860 -5387 -3484 3203
H 0.1987 -0.0230 0.3465 -325 337 439
H 0.3026 -0.1297 0.2317 136 119 798
H 0.1521 -0.1129 0.0499 731 -1033 -1331
H -0.0102 0.0654 0.2552 457 -1305 -2216
H -0.3249 -0.0218 -0.0203 -100 714 510
H -0.1431 0.2339 0.2105 -1140 -380 -212
H 0.1850 0.1134 -0.2141 4943 1642 -4651
H 0.1088 0.1543 -0.0607 168 -116 -155
H 0.0429 -0.2101 -0.2580 414 1536 50
H 0.1130 -0.0845 -0.3527 4706 1293 -3710
H -0.0486 -0.0960 -0.3388 -493 188 -323

## P/C=C/c1ccccc1

Energy above the relaxed shape: 667.0 kJ/mol

18
positions, forces
P -0.1532 0.2510 -0.2746 2737 -272 -1262
C -0.1024 0.1061 -0.1739 -1582 -426 -3676
C -0.0170 0.1238 -0.0772 -805 -5518 146
C 0.0089 0.0046 -0.0029 4439 -1075 5108
C 0.0772 0.0348 0.1546 -2766 -3933 -6384
C 0.1133 -0.0831 0.2267 907 8411 5086
C 0.1186 -0.2067 0.1911 -4403 2770 -9202
C 0.0534 -0.2220 0.0410 4282 -9049 6299
C 0.0148 -0.1375 -0.0473 -1111 5888 655
H -0.1494 0.3694 -0.1986 354 -397 671
H -0.2828 0.2490 -0.2747 -3086 -426 82
H -0.1137 -0.0051 -0.2184 -130 2860 844
H -0.0061 0.2018 -0.0206 805 4823 2161
H 0.0688 0.1369 0.1792 231 681 835
H 0.1460 -0.0315 0.3413 -521 -2312 -2728
H 0.1496 -0.2751 0.2487 1946 -5389 3439
H 0.0661 -0.3577 0.0242 -773 4182 -222
H -0.0277 -0.1606 -0.1381 -525 -818 -1854

## N#Cc1ccc(-c2cccc([N+](=O)[O-])c2)cc1

Energy above the relaxed shape: 28.3 kJ/mol

25
positions, forces
N 0.3203 -0.3202 -0.4215 44 -44 -57
C 0.2599 -0.2644 -0.3401 -40 43 54
C 0.1849 -0.1951 -0.2393 -27 -17 19
C 0.2241 -0.0675 -0.1985 -21 -2 2
C 0.1512 -0.0009 -0.1013 -14 -32 0
C 0.0387 -0.0602 -0.0431 -1 -114 48
C -0.0389 0.0115 0.0604 221 1421 -796
C -0.0933 -0.0567 0.1696 -4 297 -90
C -0.1664 0.0104 0.2668 -21 -2 24
C -0.1870 0.1474 0.2572 158 -109 -209
C -0.1324 0.2136 0.1485 882 56 -1485
N -0.1536 0.3587 0.1361 -96 27 138
O -0.1061 0.4146 0.0384 8 22 -9
O -0.2171 0.4142 0.2243 -41 71 42
C -0.0562 0.1537 0.0436 -2457 -3580 5295
C 0.0006 -0.1879 -0.0848 52 -25 -47
C 0.0727 -0.2554 -0.1822 8 50 15
H 0.3114 -0.0217 -0.2425 23 10 -12
H 0.1831 0.0970 -0.0687 8 3 5
H -0.0762 -0.1630 0.1796 21 9 -36
H -0.2070 -0.0440 0.3508 0 -5 6
H -0.2433 0.2024 0.3309 20 29 -34
H -0.0212 0.2059 -0.0333 1297 1926 -2868
H -0.0876 -0.2340 -0.0427 -15 -9 7
H 0.0423 -0.3536 -0.2148 -5 -27 -11

## CC(C)(C)[C@@H]1C(=O)NC(=O)[C@@H]1CC(=O)O

Energy above the relaxed shape: 55.8 kJ/mol

30
positions, forces
C 0.1406 0.1989 -0.1089 -10 24 35
C 0.0440 0.0837 -0.0797 -27 9 -6
C 0.0628 -0.0243 -0.1862 11 -25 2
C -0.0974 0.1422 -0.0880 27 48 27
C 0.0720 0.0294 0.0635 -6 8 4
C 0.2163 -0.0204 0.0737 -35 -9 -3
O 0.3179 0.0442 0.0764 9 6 1
N 0.2129 -0.1591 0.0763 -34 -28 -1
C 0.0860 -0.2117 0.0890 -4 24 -47
O 0.0575 -0.3288 0.0852 -10 -30 6
C -0.0064 -0.0941 0.1150 -66 171 139
C -0.1491 -0.1255 0.0750 513 -1131 -1046
C -0.2494 -0.0370 0.1269 1523 5661 6260
O -0.2224 0.0494 0.2235 -915 -3466 -3832
O -0.3693 -0.0418 0.0810 -1577 -854 -1405
H 0.2443 0.1669 -0.1098 16 -5 0
H 0.1165 0.2416 -0.2063 -3 0 -14
H 0.1306 0.2778 -0.0341 -1 -15 -16
H 0.1661 -0.0593 -0.1895 -7 2 -1
H -0.0014 -0.1110 -0.1701 9 6 2
H 0.0388 0.0166 -0.2843 -3 3 -7
H -0.1165 0.2101 -0.0048 -8 -30 -3
H -0.1067 0.1992 -0.1805 2 -5 -20
H -0.1757 0.0669 -0.0896 -4 -8 -12
H 0.0602 0.1129 0.1325 -17 -8 3
H 0.2962 -0.2157 0.0733 -10 1 9
H -0.0070 -0.0847 0.2241 -26 14 -26
H -0.1733 -0.2250 0.1129 71 -165 -73
H -0.1645 -0.1302 -0.0324 182 -244 -155
H -0.4265 0.0212 0.1270 401 43 180

## O=C(O)[C@@H](Cl)NB(O)O

Energy above the relaxed shape: 32.6 kJ/mol

14
positions, forces
O -0.1007 0.0848 0.2268 651 -2971 -1694
C -0.0635 -0.0269 0.1830 28 3192 2821
O -0.0448 -0.1303 0.2658 -314 -83 -306
C -0.0160 -0.0521 0.0441 -797 176 -527
Cl -0.1567 -0.1517 -0.0243 -285 -262 -279
N 0.0067 0.0655 -0.0255 -636 1019 841
B 0.0636 0.0733 -0.1566 -43 -1635 382
O 0.0898 0.1955 -0.2023 1156 899 -2705
O 0.0960 -0.0410 -0.2288 -629 -321 507
H -0.0779 -0.1035 0.3531 96 27 -294
H 0.0637 -0.1227 0.0384 537 -312 191
H -0.0383 0.1475 0.0205 612 -917 -676
H 0.1287 0.1922 -0.2956 -875 92 2028
H 0.0505 -0.1233 -0.1998 499 1097 -288

## C/C(=C\C1CC1)c1ccc(N)cc1

Energy above the relaxed shape: 93.1 kJ/mol

28
positions, forces
C -0.0459 0.0763 0.1987 2992 -219 1189
C -0.0471 0.0044 0.0667 323 160 227
C -0.1082 -0.1142 0.0509 -69 -79 50
C -0.1840 -0.1869 0.1563 23 8 -22
C -0.1624 -0.3348 0.1722 -51 -14 7
C -0.1130 -0.2403 0.2779 16 1 45
C 0.0235 0.0693 -0.0459 1 21 -22
C 0.1337 0.1524 -0.0238 30 14 25
C 0.2025 0.2118 -0.1287 10 15 -24
C 0.1623 0.1911 -0.2606 12 3 -13
N 0.2268 0.2559 -0.3663 4 -4 1
C 0.0509 0.1103 -0.2841 -33 -16 20
C -0.0169 0.0512 -0.1786 5 -3 -12
H -0.0722 0.1812 0.1853 315 20 115
H 0.0831 0.0726 0.2577 -3827 119 -1688
H -0.1155 0.0313 0.2687 260 -52 152
H -0.1027 -0.1625 -0.0461 -17 23 7
H -0.2855 -0.1529 0.1731 -16 5 -3
H -0.0885 -0.3804 0.1080 14 -9 -14
H -0.2478 -0.3969 0.1950 22 13 -3
H -0.0066 -0.2231 0.2836 8 7 1
H -0.1650 -0.2379 0.3725 6 -3 -21
H 0.1680 0.1705 0.0771 -21 -9 -22
H 0.2878 0.2753 -0.1082 -14 -11 -1
H 0.2183 0.2085 -0.4547 -1 1 3
H 0.3226 0.2801 -0.3473 0 3 3
H 0.0161 0.0955 -0.3855 2 3 -2
H -0.1046 -0.0085 -0.1999 7 4 1

## CS(=O)(=O)[C@H]1[C@@H]2[C@@H](CN)[C@@H]21

Energy above the relaxed shape: 48.7 kJ/mol

21
positions, forces
C -0.2979 -0.0284 -0.1803 3015 1045 -2131
S -0.2008 0.1027 -0.0996 -2043 -3197 2151
O -0.2022 0.2155 -0.1805 179 2399 -1805
O -0.2525 0.1080 0.0347 301 264 -101
C -0.0416 0.0378 -0.0912 1892 -1771 -528
C 0.0426 0.0747 0.0243 401 -1660 -305
C 0.1380 -0.0454 0.0256 -194 742 -751
C 0.2075 -0.0785 0.1538 -1 1250 -168
N 0.3310 0.0009 0.1611 176 -1818 -276
C -0.0072 -0.0701 0.0178 -351 1871 -1344
H -0.2964 -0.1166 -0.1239 162 -1085 794
H -0.2488 -0.0430 -0.2839 -932 75 1520
H -0.3946 0.0093 -0.1900 -1482 671 -212
H 0.0059 0.0222 -0.1920 -497 338 910
H 0.0211 0.1456 0.0986 -163 617 754
H 0.1992 -0.0582 -0.0649 -206 -65 351
H 0.2301 -0.1837 0.1502 281 -316 326
H 0.1387 -0.0554 0.2363 27 -346 -7
H 0.3841 -0.0271 0.2412 277 -11 279
H 0.3142 0.0974 0.1678 -447 1206 88
H -0.0755 -0.1175 0.0832 -398 -210 454

## O=C(/C=C(\O)B(O)O)CBr

Energy above the relaxed shape: 27.2 kJ/mol

16
positions, forces
O -0.0273 -0.1648 -0.1646 -95 484 624
C -0.0768 -0.0566 -0.1281 -583 -706 -2136
C -0.0330 0.0190 -0.0173 -385 900 315
C 0.0641 -0.0255 0.0633 1567 -683 1012
O 0.1295 -0.1442 0.0442 -962 571 -637
B 0.1224 0.0516 0.1915 -443 -713 -825
O 0.2200 -0.0121 0.2608 -981 3451 1553
O 0.0674 0.1722 0.2217 -258 -1221 -1311
C -0.1918 -0.0006 -0.2138 982 -994 -322
Br -0.1360 0.1605 -0.3056 5 -29 35
H -0.0770 0.1168 0.0017 106 -322 26
H 0.0895 -0.1832 -0.0390 262 155 483
H 0.2464 -0.0916 0.2258 726 -2695 -1350
H 0.1068 0.2079 0.2974 758 972 1672
H -0.2722 0.0255 -0.1502 -893 346 442
H -0.2211 -0.0756 -0.2893 191 481 421